**Computed reaction enthalpies from bond strengths (isolated molecules, 298.15 K, bond dissociation enthalpies in kJ/mol, from a machine-learned potential, ±1.9 kJ/mol)**

O=C1CC(CCl)N1 + O (water) → O=C1CC(C(O)Cl)N1 + [H][H] (hydrogen)
Broken: C-H in O=C1CC(CCl)N1 411, O-H in O (water) 496
Formed: C-O in O=C1CC(C(O)Cl)N1 408, H-H in [H][H] (hydrogen) 435
ΔH = 907 - 843 = 64 kJ/mol